Computed reaction enthalpies from bond strengths (isolated molecules, 298.15 K, bond dissociation enthalpies in kJ/mol, from a machine-learned potential, ±1.9 kJ/mol)

COC(=O)C(O)Br + C -> CC(O)Br + COC=O
Broken: C-C in COC(=O)C(O)Br 373.3, C-H in C 438.0
Formed: C-C in CC(O)Br 373.7, C-H in COC=O 415.9
ΔH = 811.3 - 789.6 = 21.7 kJ/mol

CCC(O)CC + [H][H] -> CC + CCCO
Broken: C-C in CCC(O)CC 360.3, H-H in [H][H] 435.4
Formed: C-H in CC 422.8, C-H in CCCO 397.7
ΔH = 795.7 - 820.5 = -24.8 kJ/mol

CC(C)N1CCNCC1 + ClCl -> CC(C)Cl + ClN1CCNCC1
Broken: C-N in CC(C)N1CCNCC1 325.4, Cl-Cl in ClCl 242.0
Formed: C-Cl in CC(C)Cl 356.8, N-Cl in ClN1CCNCC1 243.5
ΔH = 567.4 - 600.3 = -32.9 kJ/mol

CC1C(=O)OCC1CF + Br -> FCBr + CC1CCOC1=O
Broken: C-C in CC1C(=O)OCC1CF 380.1, Br-H in Br 364.7
Formed: C-Br in FCBr 291.9, C-H in CC1CCOC1=O 416.3
ΔH = 744.8 - 708.2 = 36.6 kJ/mol

C#CCC(=S)OC + N -> C#CCC(N)=S + CO
Broken: C-O in C#CCC(=S)OC 403.4, N-H in N 448.6
Formed: C-N in C#CCC(N)=S 426.7, O-H in CO 438.1
ΔH = 852.0 - 864.8 = -12.8 kJ/mol